## Calculated bonds broken and formed (gas phase, 298.15 K, bond dissociation enthalpies in kJ/mol, ±2 kJ/mol)

C=CSC(C=C)CCO + bromine (BrBr) -> OCCBr + C=CSC(Br)C=C; broken C-C in C=CSC(C=C)CCO 301.6, Br-Br in bromine (BrBr) 192.5; formed C-Br in OCCBr 302.7, C-Br in C=CSC(Br)C=C 211.8; ΔH 494.1 - 514.5 = -20.4 kJ/mol

C=CSC(C=C)S(C)=O + chlorine (ClCl) -> hydrogen chloride (Cl) + C=CSC(Cl)(C=C)S(C)=O; broken H-C in C=CSC(C=C)S(C)=O 341.1, Cl-Cl in chlorine (ClCl) 242.0; formed H-Cl in hydrogen chloride (Cl) 431.1, C-Cl in C=CSC(Cl)(C=C)S(C)=O 265.6; ΔH 583.1 - 696.7 = -113.6 kJ/mol

C=CSC(C=C)SC + ammonia (N) -> CSN + C=CCSC=C; broken S-C in C=CSC(C=C)SC 229.1, N-H in ammonia (N) 448.6; formed S-N in CSN 280.9, C-H in C=CCSC=C 344.3; ΔH 677.7 - 625.2 = 52.5 kJ/mol

C=CSC(N)C=C + hydrogen chloride (Cl) -> vinyl chloride (C=CCl) + C=CSCN; broken C-C in C=CSC(N)C=C 383.8, Cl-H in hydrogen chloride (Cl) 431.1; formed C-Cl in vinyl chloride (C=CCl) 396.0, C-H in C=CSCN 379.1; ΔH 814.9 - 775.1 = 39.8 kJ/mol

C=CSC(O)C=C + hydrogen sulfide (S) -> C=CC(O)S + C=CS; broken C-S in C=CSC(O)C=C 210.5, S-H in hydrogen sulfide (S) 380.5; formed C-S in C=CC(O)S 238.5, S-H in C=CS 339.9; ΔH 591.0 - 578.4 = 12.6 kJ/mol

C#CC(=C)C=CC(=C)C + ammonia (N) -> aminoacetylene (C#CN) + C=CC=CC(=C)C; broken C-C in C#CC(=C)C=CC(=C)C 525.9, N-H in ammonia (N) 448.6; formed C-N in aminoacetylene (C#CN) 505.5, C-H in C=CC=CC(=C)C 413.9; ΔH 974.5 - 919.4 = 55.1 kJ/mol